## Bond strengths of COc1c(Br)ccc2cncnc12 (calculated, gas phase, 298.15 K, machine-learned potential, ±2 kJ/mol)

| bond | radicals formed | bond dissociation enthalpy (kJ/mol) |
| --- | --- | --- |
| C-H | COc1c(Br)[c]cc2cncnc12 + hydrogen atom, [H] | 477 |
| C-H | COc1c(Br)c[c]c2cncnc12 + hydrogen atom, [H] | 475 |
| C-H | COc1c(Br)ccc2cn[c]nc12 + hydrogen atom, [H] | 455 |
| C-H | COc1c(Br)ccc2[c]ncnc12 + hydrogen atom, [H] | 442 |
| C-O | methoxy radical, C[O] + Brc1[c]c2ncncc2cc1 | 422 |
| C-H | [CH2]Oc1c(Br)ccc2cncnc12 + hydrogen atom, [H] | 412 |
| C-Br | COc1[c]ccc2cncnc12 + bromine atom, [Br] | 331 |
| C-O | methyl radical, [CH3] + [O]c1c(Br)ccc2cncnc12 | 255 |